## Conformers, calculated (gas phase, atoms numbered as in the SMILES, hydrogens last, from a machine-learned potential, ±0.004 eV)

### NC(=O)CC(=O)/C=C\B(O)O

| conformer | shape | relative energy (eV) |
| --- | --- | --- |
| 1 | H12-N1-C2-O3 -8°; N1-C2-C4-C5 -51°; C2-C4-C5-O6 60°; C4-C5-C7-C8 -177°; C7-C8-B9-O10 -2°; hydrogen bond N1-H···O6 2.12 Å; hydrogen bond O10-H···O6 1.73 Å | 0.000 |
| 2 | H12-N1-C2-O3 -9°; N1-C2-C4-C5 -53°; C2-C4-C5-O6 62°; C4-C5-C7-C8 -176°; C7-C8-B9-O10 -4°; hydrogen bond N1-H···O6 2.14 Å; hydrogen bond O10-H···O6 1.74 Å | 0.156 |
| 3 | H12-N1-C2-O3 -9°; N1-C2-C4-C5 -34°; C2-C4-C5-O6 22°; C4-C5-C7-C8 -10°; C7-C8-B9-O10 -77°; hydrogen bond N1-H···O6 1.96 Å | 0.251 |

### NC(=O)CC(=O)/C=C/Cc1ccccc1

| conformer | shape | relative energy (eV) |
| --- | --- | --- |
| 1 | H16-N1-C2-O3 169°; N1-C2-C4-C5 62°; C2-C4-C5-O6 -89°; C4-C5-C7-C8 -9°; C7-C8-C9-C10 0° | 0.000 |
| 2 | H16-N1-C2-O3 -166°; N1-C2-C4-C5 -32°; C2-C4-C5-O6 23°; C4-C5-C7-C8 177°; C7-C8-C9-C10 -3°; hydrogen bond N1-H···O6 1.96 Å | 0.009 |
| 3 | H16-N1-C2-O3 8°; N1-C2-C4-C5 63°; C2-C4-C5-O6 -89°; C4-C5-C7-C8 -9°; C7-C8-C9-C10 -119° | 0.010 |
| 4 | H16-N1-C2-O3 168°; N1-C2-C4-C5 23°; C2-C4-C5-O6 -13°; C4-C5-C7-C8 5°; C7-C8-C9-C10 3°; hydrogen bond N1-H···O6 1.93 Å | 0.024 |
| 5 | H16-N1-C2-O3 -171°; N1-C2-C4-C5 -60°; C2-C4-C5-O6 90°; C4-C5-C7-C8 11°; C7-C8-C9-C10 -113° | 0.027 |

### NC(=O)CC(=O)/C=C\Cc1ccccc1

| conformer | shape | relative energy (eV) |
| --- | --- | --- |
| 1 | H16-N1-C2-O3 165°; N1-C2-C4-C5 43°; C2-C4-C5-O6 -40°; C4-C5-C7-C8 157°; C7-C8-C9-C10 108°; hydrogen bond N1-H···O6 2.00 Å | 0.000 |
| 2 | H16-N1-C2-O3 -166°; N1-C2-C4-C5 -35°; C2-C4-C5-O6 31°; C4-C5-C7-C8 -156°; C7-C8-C9-C10 -108°; hydrogen bond N1-H···O6 1.98 Å | 0.002 |
| 3 | H16-N1-C2-O3 166°; N1-C2-C4-C5 44°; C2-C4-C5-O6 -44°; C4-C5-C7-C8 -162°; C7-C8-C9-C10 -108°; hydrogen bond N1-H···O6 2.01 Å | 0.004 |
| 4 | H16-N1-C2-O3 -9°; N1-C2-C4-C5 -43°; C2-C4-C5-O6 40°; C4-C5-C7-C8 -163°; C7-C8-C9-C10 145°; hydrogen bond N1-H···O6 2.00 Å | 0.024 |
| 5 | H16-N1-C2-O3 -9°; N1-C2-C4-C5 -37°; C2-C4-C5-O6 33°; C4-C5-C7-C8 -158°; C7-C8-C9-C10 136°; hydrogen bond N1-H···O6 1.98 Å | 0.024 |